Distorted molecules: calculated positions (Å) and forces (kJ/mol/Å, ±0.9); atoms in the order of the SMILES, hydrogens last

**CS(=O)(=O)[C@@H](C#N)CCCO**

Energy above the relaxed shape: 34.0 kJ/mol

{"atoms": ["C", "S", "O", "O", "C", "C", "N", "C", "C", "C", "O", "H", "H", "H", "H", "H", "H", "H", "H", "H", "H", "H"],
 "positions": [[0.383, 2.658, -1.308], [0.901, 1.24, -0.319], [2.206, 0.883, -0.624], [0.538, 1.572, 1.079], [-0.242, -0.063, -0.826], [-0.352, -0.044, -2.286], [-0.42, -0.043, -3.443], [0.248, -1.397, -0.344], [0.329, -1.601, 1.158], [-0.975, -1.472, 1.919], [-1.613, -0.221, 1.787], [-0.663, 2.848, -1.119], [1.029, 3.476, -0.904], [0.669, 2.446, -2.334], [-1.234, 0.201, -0.419], [-0.469, -2.136, -0.721], [1.23, -1.616, -0.804], [1.068, -0.819, 1.576], [0.762, -2.571, 1.363], [-0.808, -1.735, 2.98], [-1.689, -2.215, 1.536], [-0.927, 0.497, 1.97]],
 "forces": [[151.0, -14.0, 77.3], [-395.8, 237.4, 255.3], [279.8, -89.8, -76.8], [60.3, -54.8, -190.0], [-57.5, 71.9, -46.7], [15.5, -12.0, -20.6], [-1.9, 3.5, 21.8], [10.6, -141.6, -5.6], [129.3, 196.4, 85.3], [-27.7, -71.9, 15.4], [124.1, 144.3, 36.6], [-14.2, 3.3, -16.2], [-62.4, -54.9, -30.4], [-33.1, 13.3, -7.0], [51.2, -9.2, 9.7], [16.2, 1.8, -18.8], [-47.9, 14.3, 16.7], [-94.4, -120.5, -40.9], [8.0, -26.3, -1.2], [2.6, 20.6, -30.1], [8.0, 18.5, 5.0], [-121.7, -130.6, -38.5]]}

**COCC[C@@H](Br)NC(C)=O**

Energy above the relaxed shape: 111.0 kJ/mol

{"atoms": ["C", "O", "C", "C", "C", "Br", "N", "C", "C", "O", "H", "H", "H", "H", "H", "H", "H", "H", "H", "H", "H", "H"],
 "positions": [[-2.435, 0.796, 1.433], [-1.107, 0.821, 0.952], [-0.186, 0.438, 1.961], [1.215, 0.426, 1.39], [1.452, -0.541, 0.244], [1.086, -2.409, 0.883], [0.692, -0.232, -0.9], [1.078, -0.66, -2.147], [0.058, -0.418, -3.228], [2.024, -1.127, -2.318], [-3.083, 1.11, 0.619], [-2.715, -0.21, 1.754], [-2.556, 1.483, 2.274], [-0.236, 1.151, 2.791], [-0.448, -0.552, 2.343], [1.465, 1.424, 1.024], [1.906, 0.179, 2.195], [2.497, -0.607, -0.034], [-0.246, 0.104, -0.742], [-0.385, 0.572, -3.14], [0.533, -0.529, -4.196], [-0.739, -1.156, -3.135]],
 "forces": [[4.8, 0.0, -0.8], [-5.6, 2.0, 4.5], [-1.7, 0.4, -5.1], [6.3, -5.5, 4.4], [-17.7, 13.8, -25.0], [0.9, -10.0, 5.7], [-82.6, 65.8, 108.8], [-1433.6, 694.1, 215.3], [-62.4, 24.0, -9.8], [1589.6, -787.1, -303.7], [-0.1, -0.1, -0.4], [-0.7, -1.1, 0.3], [-0.4, 1.0, 1.0], [0.5, 0.7, 1.3], [-0.4, -1.4, 0.9], [0.3, 1.7, -1.4], [-1.5, 0.8, 0.1], [2.3, -0.7, 4.3], [6.1, -2.4, 7.9], [-6.5, 1.8, -5.2], [3.1, 0.0, 0.0], [-1.1, 2.0, -3.0]]}